Conformers, computed (isolated molecules, atoms numbered as in the SMILES, hydrogens last, ±0.004 eV)

**FC(F)/C=C\C=C/c1cccs1**

conformer: shape, relative energy (eV)
1: F1-C2-C4-C5 -118°; C4-C5-C6-C7 -167°; C6-C7-C8-C9 33°, 0.000
2: F1-C2-C4-C5 126°; C4-C5-C6-C7 -59°; C6-C7-C8-C9 -18°, 0.120

**F/C=C\C=C/CCl**

1: C2-C3-C4-C5 178°; C4-C5-C6-Cl7 116°, 0.000
2: C2-C3-C4-C5 46°; C4-C5-C6-Cl7 133°, 0.089
3: C2-C3-C4-C5 -48°; C4-C5-C6-Cl7 120°, 0.135

13
F/C=C\C=C/CCl conformer 1, 0.000 eV
F -1.299 2.904 -0.515
C -1.709 1.643 -0.716
C -0.948 0.599 -0.391
C 0.377 0.722 0.190
C 1.172 -0.293 0.564
C 0.835 -1.737 0.471
Cl 1.945 -2.564 -0.676
H -2.693 1.591 -1.155
H -1.373 -0.372 -0.597
H 0.742 1.731 0.324
H 2.150 -0.065 0.966
H -0.171 -1.919 0.112
H 0.971 -2.241 1.423

13
F/C=C\C=C/CCl conformer 2, 0.089 eV
F 0.954 0.424 -1.779
C 1.148 1.325 -0.804
C 0.309 1.462 0.218
C -0.922 0.704 0.449
C -1.076 -0.621 0.349
C 0.007 -1.589 0.027
Cl -0.059 -2.977 1.161
H 2.032 1.921 -0.965
H 0.547 2.265 0.903
H -1.782 1.290 0.747
H -2.052 -1.049 0.539
H 0.993 -1.149 0.124
H -0.101 -2.007 -0.970

13
F/C=C\C=C/CCl conformer 3, 0.135 eV
F -1.824 -0.629 -0.685
C -0.899 -0.492 -1.643
C 0.404 -0.477 -1.385
C 1.057 -0.639 -0.082
C 0.758 -0.026 1.069
C -0.282 1.018 1.260
Cl -1.502 0.475 2.458
H -1.332 -0.410 -2.628
H 1.040 -0.408 -2.258
H 1.900 -1.319 -0.077
H 1.342 -0.271 1.947
H -0.814 1.253 0.347
H 0.152 1.924 1.677

**F/C=C\C=C\CCl**

1: C2-C3-C4-C5 -179°; C4-C5-C6-Cl7 119°, 0.000
2: C2-C3-C4-C5 180°; C4-C5-C6-Cl7 0°, 0.040
3: C2-C3-C4-C5 -4°; C4-C5-C6-Cl7 116°, 0.109

13
F/C=C\C=C\CCl conformer 1, 0.000 eV
F 1.132 0.281 -2.898
C -0.187 0.274 -2.650
C -0.663 0.139 -1.414
C 0.164 -0.007 -0.232
C -0.341 -0.167 0.998
C 0.512 -0.332 2.202
Cl 0.224 1.003 3.372
H -0.778 0.387 -3.544
H -1.738 0.142 -1.306
H 1.238 0.017 -0.372
H -1.413 -0.180 1.152
H 0.284 -1.246 2.743
H 1.567 -0.310 1.950

13
F/C=C\C=C\CCl conformer 2, 0.040 eV
F -1.653 -2.174 1.485
C -0.830 -2.481 0.472
C -0.123 -1.549 -0.163
C -0.158 -0.133 0.155
C 0.571 0.768 -0.510
C 0.610 2.240 -0.265
Cl -0.437 2.784 1.067
H -0.817 -3.537 0.252
H 0.513 -1.892 -0.967
H -0.801 0.186 0.964
H 1.215 0.441 -1.321
H 1.619 2.561 -0.016
H 0.292 2.786 -1.151

13
F/C=C\C=C\CCl conformer 3, 0.109 eV
F 1.937 1.618 -0.013
C 0.852 2.195 -0.546
C -0.324 1.575 -0.627
C -0.669 0.229 -0.187
C 0.158 -0.696 0.321
C -0.333 -2.032 0.744
Cl 0.406 -3.325 -0.265
H 1.045 3.199 -0.889
H -1.110 2.166 -1.074
H -1.716 -0.035 -0.294
H 1.215 -0.505 0.433
H -0.050 -2.265 1.766
H -1.409 -2.123 0.632